Calculated positions (pm), relaxed positions (pm), forces (nN, ±0.014) and work on the way back, half of force times distance (zJ), a distorted molecule. Atoms in the order of the SMILES, hydrogens last

C=C/C=C/C=C\C=C/c1ccccc1

atom x y z x0 y0 z0 Fx Fy Fz work
C1 -365.3 -468.0 -241.9 -365.3 -468.0 -241.9 0.018 0.039 0.013 0
C2 -261.6 -406.0 -183.7 -261.6 -406.0 -183.7 0.038 -0.046 -0.001 0
C3 -250.7 -262.4 -170.4 -250.7 -262.4 -170.4 -0.106 0.031 -0.052 0
C4 -145.7 -200.6 -112.6 -145.7 -200.6 -112.6 0.092 0.014 0.114 0
C5 -135.9 -57.2 -99.7 -135.9 -57.2 -99.7 0.357 -0.624 0.101 0
C6 -32.5 11.3 -45.3 -32.5 11.3 -45.3 -3.508 4.422 -0.759 0
C7 87.2 -27.1 7.5 90.6 -47.9 2.7 -0.380 -15.730 -4.506 174
C8 189.7 16.0 68.4 189.7 16.0 68.4 4.822 5.559 4.016 0
C9 190.8 155.2 115.0 190.8 155.2 115.0 1.037 0.712 0.678 0
C10 78.3 217.1 170.5 78.3 217.1 170.5 0.083 -0.061 -0.036 0
C11 84.2 348.8 214.5 84.2 348.8 214.5 -0.040 0.061 -0.021 0
C12 202.6 421.0 204.3 202.6 421.0 204.3 -0.007 -0.009 -0.006 0
C13 315.8 360.0 151.1 315.8 360.0 151.1 0.063 0.039 -0.001 0
C14 310.1 228.2 108.0 310.1 228.2 108.0 -0.139 0.112 0.049 0
H15 -448.1 -411.5 -282.7 -448.1 -411.5 -282.7 -0.020 0.009 -0.008 0
H16 -369.3 -575.5 -250.0 -369.3 -575.5 -250.0 0.001 -0.008 0.005 0
H17 -179.8 -465.0 -143.7 -179.8 -465.0 -143.7 -0.017 0.023 -0.010 0
H18 -332.4 -202.6 -209.8 -332.4 -202.6 -209.8 -0.010 -0.006 0.004 0
H19 -65.5 -261.9 -73.2 -65.5 -261.9 -73.2 0.039 0.037 -0.003 0
H20 -220.4 -0.4 -136.9 -220.4 -0.4 -136.9 0.142 0.056 -0.003 0
H21 -40.4 119.1 -40.8 -40.4 119.1 -40.8 -1.008 0.532 -0.468 0
H22 107.7 -152.0 -21.2 107.7 -152.0 -21.2 -0.980 5.152 1.168 0
H23 280.5 -40.0 87.7 280.5 -40.0 87.7 -0.483 -0.305 -0.318 0
H24 -13.1 160.6 181.8 -13.1 160.6 181.8 -0.035 -0.011 0.040 0
H25 -3.6 394.6 257.9 -3.6 394.6 257.9 0.023 -0.007 -0.011 0
H26 207.0 523.3 238.8 207.0 523.3 238.8 -0.001 -0.006 -0.001 0
H27 408.6 415.0 143.9 408.6 415.0 143.9 -0.001 0.018 0.004 0
H28 398.5 180.9 67.2 398.5 180.9 67.2 0.019 -0.005 0.007 0

Sum of the work: 174 zJ. Energy above the relaxed shape: 196 zJ